Electron affinities of radicals, computed (isolated molecules, 298.15 K, from a machine-learned potential, ±2 kJ/mol)

radical: anion; electron affinity (kJ/mol)
C#Cc1ccc2nc(C[O])[nH]c2c1: C#Cc1ccc2nc(C[O-])[nH]c2c1; 282
[C]#Cc1ccc2nc(C3CC3)[nH]c2c1: [C-]#Cc1ccc2nc(C3CC3)[nH]c2c1; 289
[C]#Cc1ccc2nc(CN)[nH]c2c1: [C-]#Cc1ccc2nc(CN)[nH]c2c1; 290
[C]#Cc1ccc2nc(C=C)[nH]c2c1: [C-]#Cc1ccc2nc(C=C)[nH]c2c1; 305
[C]#Cc1ccc2nc(CO)[nH]c2c1: [C-]#Cc1ccc2nc(CO)[nH]c2c1; 308
C#Cc1ccc2c(c1)[N]C(C1CC1)=N2: C#Cc1ccc2nc(C3CC3)[n-]c2c1; 309
C#Cc1ccc2c(c1)[N]C(C=C)=N2: C#Cc1ccc2nc(C=C)[n-]c2c1; 317
[C]#Cc1ccc2nc(C(N)=O)[nH]c2c1: [C-]#Cc1ccc2nc(C(N)=O)[nH]c2c1; 320
C#Cc1ccc2c(c1)[N]C(CN)=N2: C#Cc1ccc2nc(CN)[n-]c2c1; 332
C#Cc1ccc2nc(C([NH])=O)[nH]c2c1: C#Cc1ccc2nc(C([NH-])=O)[nH]c2c1; 340
C#Cc1ccc2c(c1)[N]C(CO)=N2: C#Cc1ccc2nc(CO)[n-]c2c1; 359
C#Cc1ccc2c(c1)[N]C(C(N)=O)=N2: C#Cc1ccc2nc(C(N)=O)[n-]c2c1; 368